Computed bonds broken and formed (isolated molecules, 298.15 K, bond dissociation enthalpies in kJ/mol, ±2 kJ/mol)

CC(=O)c1cccnc1C(C)=O + hydrogen, [H][H] -> acetaldehyde, CC=O + 2-acetylpyridine, CC(=O)c1ccccn1
Broken: C-C in CC(=O)c1cccnc1C(C)=O 397.5, H-H in hydrogen, [H][H] 435.4
Formed: C-H in acetaldehyde, CC=O 372.9, C-H in 2-acetylpyridine, CC(=O)c1ccccn1 481.1
ΔH = 832.9 - 854.0 = -21.1 kJ/mol

CC(=O)c1cccnc1[N+](=O)[O-] + methane, C -> CC(=O)c1c(C)ccnc1[N+](=O)[O-] + hydrogen, [H][H]
Broken: C-H in CC(=O)c1cccnc1[N+](=O)[O-] 475.1, C-H in methane, C 438.0
Formed: C-C in CC(=O)c1c(C)ccnc1[N+](=O)[O-] 438.7, H-H in hydrogen, [H][H] 435.4
ΔH = 913.1 - 874.1 = 39.0 kJ/mol

CC(=O)c1ncccc1C(F)(F)F + chlorine, ClCl -> hydrogen chloride, Cl + O=C(CCl)c1ncccc1C(F)(F)F
Broken: H-C in CC(=O)c1ncccc1C(F)(F)F 399.8, Cl-Cl in chlorine, ClCl 242.0
Formed: H-Cl in hydrogen chloride, Cl 431.1, C-Cl in O=C(CCl)c1ncccc1C(F)(F)F 314.0
ΔH = 641.8 - 745.1 = -103.3 kJ/mol

2-tert-butylpyridine, CC(C)(C)c1ccccn1 + bromine, BrBr -> hydrogen bromide, Br + CC(C)(C)c1cccc(Br)n1
Broken: H-C in 2-tert-butylpyridine, CC(C)(C)c1ccccn1 445.5, Br-Br in bromine, BrBr 192.5
Formed: H-Br in hydrogen bromide, Br 364.7, C-Br in CC(C)(C)c1cccc(Br)n1 324.2
ΔH = 638.0 - 688.9 = -50.9 kJ/mol

3-tert-butylpyridine, CC(C)(C)c1cccnc1 + water, O -> CC(C)(C)c1cncc(O)c1 + hydrogen, [H][H]
Broken: C-H in 3-tert-butylpyridine, CC(C)(C)c1cccnc1 471.6, O-H in water, O 496.4
Formed: C-O in CC(C)(C)c1cncc(O)c1 464.5, H-H in hydrogen, [H][H] 435.4
ΔH = 968.0 - 899.9 = 68.1 kJ/mol